Computed reaction enthalpies from bond strengths (isolated molecules, 298.15 K, bond dissociation enthalpies in kcal/mol, ±0.5 kcal/mol)

C=Cc1ccnc(N)n1 + Cl (hydrogen chloride) -> C=Cc1cc(Cl)nc(N)n1 + [H][H] (hydrogen); broken C-H in C=Cc1ccnc(N)n1 106.6, Cl-H in Cl (hydrogen chloride) 103.0; formed C-Cl in C=Cc1cc(Cl)nc(N)n1 92.8, H-H in [H][H] (hydrogen) 104.1; ΔH 209.6 - 196.9 = 12.7 kcal/mol